Enthalpies of isomers (calculated, isolated molecules, 298.15 K)

C13H17ClN2O2 (±3 kJ/mol):

isomer: enthalpy above the lowest of these (kJ/mol)
COC[C@H](CN(C)C)c1cc(O)cc(Cl)c1C#N: 0.0
CCO[C@H]1CCO[C@@H](/N=N/c2cccc(Cl)c2)C1: 63.0

C8H15NO3 (±0.9 kJ/mol):

O=C(O)[C@H]1CCCCNC[C@@H]1O: 0.0
O=C(O)[C@H]1CCCCNC[C@H]1O: 1.2